Conformers (computed, gas phase, atoms numbered as in the SMILES, hydrogens last, from a machine-learned potential, ±0.1 kcal/mol):

**C=C[C@@H]([SiH3])O/C=C/C#CC**

conformer: shape, relative energy (kcal/mol)
1: C1-C2-C3-Si4 95°; C2-C3-O5-C6 74°; C3-O5-C6-C7 -1°, 0.00
2: C1-C2-C3-Si4 -109°; C2-C3-O5-C6 74°; C3-O5-C6-C7 180°, 0.26
3: C1-C2-C3-Si4 -114°; C2-C3-O5-C6 154°; C3-O5-C6-C7 168°, 1.74
4: C1-C2-C3-Si4 102°; C2-C3-O5-C6 161°; C3-O5-C6-C7 166°, 2.34
5: C1-C2-C3-Si4 -128°; C2-C3-O5-C6 -75°; C3-O5-C6-C7 -174°, 2.51

**C=C[C@@H]([SiH3])O/C=C\C#CC**

1: C1-C2-C3-Si4 -107°; C2-C3-O5-C6 75°; C3-O5-C6-C7 -174°, 0.00
2: C1-C2-C3-Si4 107°; C2-C3-O5-C6 67°; C3-O5-C6-C7 179°, 0.72
3: C1-C2-C3-Si4 108°; C2-C3-O5-C6 66°; C3-O5-C6-C7 -176°, 0.73
4: C1-C2-C3-Si4 -117°; C2-C3-O5-C6 159°; C3-O5-C6-C7 2°, 0.90
5: C1-C2-C3-Si4 -103°; C2-C3-O5-C6 78°; C3-O5-C6-C7 2°, 0.93